Computed bonds broken and formed (gas phase, 298.15 K, bond dissociation enthalpies in kJ/mol, from a machine-learned potential, ±1.8 kJ/mol):

NC1=CCCC1 + S (hydrogen sulfide) -> NS + C1=CCCC1
Broken: N-C in NC1=CCCC1 443.6, S-H in S (hydrogen sulfide) 380.5
Formed: N-S in NS 278.6, C-H in C1=CCCC1 476.2
ΔH = 824.1 - 754.8 = 69.3 kJ/mol